Computed bond dissociation enthalpies (isolated molecules, 298.15 K, some bonds left out, from a machine-learned potential, ±3 kJ/mol)

O=C(Oc1ccc(NO)cn1)c1nnon1

{"bond": "C-O", "radicals_formed": "O=[C]c1nnon1 + [O]c1ccc(NO)cn1", "bond_dissociation_enthalpy_kj_per_mol": 317.0}
{"bond": "C-O", "radicals_formed": "[O]C(=O)c1nnon1 + ONc1cc[c]nc1", "bond_dissociation_enthalpy_kj_per_mol": 429.9}
{"bond": "C-N", "radicals_formed": "O=C(Oc1cc[c]cn1)c1nnon1 + [NH]O", "bond_dissociation_enthalpy_kj_per_mol": 357.3}
{"bond": "N-O", "radicals_formed": "[NH]c1ccc(OC(=O)c2nnon2)nc1 + [OH]", "bond_dissociation_enthalpy_kj_per_mol": 212.3}
{"bond": "C-C", "radicals_formed": "O=[C]Oc1ccc(NO)cn1 + [c]1nnon1", "bond_dissociation_enthalpy_kj_per_mol": 451.7}
{"bond": "C-H", "radicals_formed": "O=C(Oc1[c]cc(NO)cn1)c1nnon1 + [H]", "bond_dissociation_enthalpy_kj_per_mol": 480.5}
{"bond": "C-H", "radicals_formed": "O=C(Oc1c[c]c(NO)cn1)c1nnon1 + [H]", "bond_dissociation_enthalpy_kj_per_mol": 478.2}
{"bond": "N-H", "radicals_formed": "O=C(Oc1ccc([N]O)cn1)c1nnon1 + [H]", "bond_dissociation_enthalpy_kj_per_mol": 311.6}
{"bond": "O-H", "radicals_formed": "[O]Nc1ccc(OC(=O)c2nnon2)nc1 + [H]", "bond_dissociation_enthalpy_kj_per_mol": 304.3}
{"bond": "C-H", "radicals_formed": "O=C(Oc1ccc(NO)[c]n1)c1nnon1 + [H]", "bond_dissociation_enthalpy_kj_per_mol": 452.6}

O=C(Oc1ccc2nnc3n[nH]nc3c2c1)c1ccccn1

{"bond": "C-O", "radicals_formed": "O=[C]c1ccccn1 + [O]c1ccc2nnc3n[nH]nc3c2c1", "bond_dissociation_enthalpy_kj_per_mol": 323.4}
{"bond": "C-O", "radicals_formed": "[O]C(=O)c1ccccn1 + [c]1ccc2nnc3n[nH]nc3c2c1", "bond_dissociation_enthalpy_kj_per_mol": 421.2}
{"bond": "C-C", "radicals_formed": "O=[C]Oc1ccc2nnc3n[nH]nc3c2c1 + [c]1ccccn1", "bond_dissociation_enthalpy_kj_per_mol": 416.4}
{"bond": "C-H", "radicals_formed": "O=C(Oc1[c]cc2nnc3n[nH]nc3c2c1)c1ccccn1 + [H]", "bond_dissociation_enthalpy_kj_per_mol": 476.8}
{"bond": "C-H", "radicals_formed": "O=C(Oc1c[c]c2nnc3n[nH]nc3c2c1)c1ccccn1 + [H]", "bond_dissociation_enthalpy_kj_per_mol": 484.0}
{"bond": "N-H", "radicals_formed": "O=C(Oc1ccc2nnc3c(c2c1)=N[N]N=3)c1ccccn1 + [H]", "bond_dissociation_enthalpy_kj_per_mol": 451.0}
{"bond": "C-H", "radicals_formed": "O=C(Oc1[c]c2c(cc1)nnc1n[nH]nc12)c1ccccn1 + [H]", "bond_dissociation_enthalpy_kj_per_mol": 487.0}
{"bond": "C-H", "radicals_formed": "O=C(Oc1ccc2nnc3n[nH]nc3c2c1)c1[c]cccn1 + [H]", "bond_dissociation_enthalpy_kj_per_mol": 480.5}
{"bond": "C-H", "radicals_formed": "O=C(Oc1ccc2nnc3n[nH]nc3c2c1)c1c[c]ccn1 + [H]", "bond_dissociation_enthalpy_kj_per_mol": 470.9}
{"bond": "C-H", "radicals_formed": "O=C(Oc1ccc2nnc3n[nH]nc3c2c1)c1cc[c]cn1 + [H]", "bond_dissociation_enthalpy_kj_per_mol": 475.3}
{"bond": "C-H", "radicals_formed": "O=C(Oc1ccc2nnc3n[nH]nc3c2c1)c1ccc[c]n1 + [H]", "bond_dissociation_enthalpy_kj_per_mol": 450.7}

O=C(Oc1cccc2[nH]cc(C=NO)c12)c1cocn1

{"bond": "C-O", "radicals_formed": "O=[C]c1cocn1 + [O]c1cccc2[nH]cc(C=NO)c12", "bond_dissociation_enthalpy_kj_per_mol": 296.7}
{"bond": "C-O", "radicals_formed": "[O]C(=O)c1cocn1 + ON=Cc1c[nH]c2ccc[c]c12", "bond_dissociation_enthalpy_kj_per_mol": 426.3}
{"bond": "C-C", "radicals_formed": "O=C(Oc1cccc2[nH]c[c]c12)c1cocn1 + [CH]=NO", "bond_dissociation_enthalpy_kj_per_mol": 509.5}
{"bond": "N-O", "radicals_formed": "[N]=Cc1c[nH]c2cccc(OC(=O)c3cocn3)c12 + [OH]", "bond_dissociation_enthalpy_kj_per_mol": 264.9}
{"bond": "C-C", "radicals_formed": "O=[C]Oc1cccc2[nH]cc(C=NO)c12 + [c]1cocn1", "bond_dissociation_enthalpy_kj_per_mol": 464.6}
{"bond": "C-H", "radicals_formed": "O=C(Oc1[c]ccc2[nH]cc(C=NO)c12)c1cocn1 + [H]", "bond_dissociation_enthalpy_kj_per_mol": 474.8}
{"bond": "C-H", "radicals_formed": "O=C(Oc1c[c]cc2[nH]cc(C=NO)c12)c1cocn1 + [H]", "bond_dissociation_enthalpy_kj_per_mol": 474.4}
{"bond": "C-H", "radicals_formed": "O=C(Oc1cc[c]c2[nH]cc(C=NO)c12)c1cocn1 + [H]", "bond_dissociation_enthalpy_kj_per_mol": 478.2}
{"bond": "N-H", "radicals_formed": "O=C(Oc1cccc2c1C(C=NO)=C[N]2)c1cocn1 + [H]", "bond_dissociation_enthalpy_kj_per_mol": 365.4}
{"bond": "C-H", "radicals_formed": "O=C(Oc1cccc2[nH][c]c(C=NO)c12)c1cocn1 + [H]", "bond_dissociation_enthalpy_kj_per_mol": 499.8}
{"bond": "C-H", "radicals_formed": "O=C(Oc1cccc2[nH]cc([C]=NO)c12)c1cocn1 + [H]", "bond_dissociation_enthalpy_kj_per_mol": 433.4}
{"bond": "O-H", "radicals_formed": "[O]N=Cc1c[nH]c2cccc(OC(=O)c3cocn3)c12 + [H]", "bond_dissociation_enthalpy_kj_per_mol": 343.8}
{"bond": "C-H", "radicals_formed": "O=C(Oc1cccc2[nH]cc(C=NO)c12)c1[c]ocn1 + [H]", "bond_dissociation_enthalpy_kj_per_mol": 513.1}
{"bond": "C-H", "radicals_formed": "O=C(Oc1cccc2[nH]cc(C=NO)c12)c1co[c]n1 + [H]", "bond_dissociation_enthalpy_kj_per_mol": 501.0}

O=C(Oc1cccc2cc[nH]c12)C1(NO)Cc2ncnnc2C1

{"bond": "C-O", "radicals_formed": "O=[C]C1(NO)Cc2ncnnc2C1 + [O]c1cccc2cc[nH]c12", "bond_dissociation_enthalpy_kj_per_mol": 302.4}
{"bond": "C-C", "radicals_formed": "O=[C]Oc1cccc2cc[nH]c12 + ON[C]1Cc2ncnnc2C1", "bond_dissociation_enthalpy_kj_per_mol": 369.3}
{"bond": "C-N", "radicals_formed": "O=C(Oc1cccc2cc[nH]c12)[C]1Cc2ncnnc2C1 + [NH]O", "bond_dissociation_enthalpy_kj_per_mol": 267.7}
{"bond": "N-O", "radicals_formed": "[NH]C1(C(=O)Oc2cccc3cc[nH]c23)Cc2ncnnc2C1 + [OH]", "bond_dissociation_enthalpy_kj_per_mol": 271.6}
{"bond": "C-H", "radicals_formed": "O=C(Oc1[c]ccc2cc[nH]c12)C1(NO)Cc2ncnnc2C1 + [H]", "bond_dissociation_enthalpy_kj_per_mol": 481.0}
{"bond": "C-H", "radicals_formed": "O=C(Oc1c[c]cc2cc[nH]c12)C1(NO)Cc2ncnnc2C1 + [H]", "bond_dissociation_enthalpy_kj_per_mol": 474.4}
{"bond": "C-H", "radicals_formed": "O=C(Oc1cc[c]c2cc[nH]c12)C1(NO)Cc2ncnnc2C1 + [H]", "bond_dissociation_enthalpy_kj_per_mol": 475.5}
{"bond": "C-H", "radicals_formed": "O=C(Oc1cccc2[c]c[nH]c12)C1(NO)Cc2ncnnc2C1 + [H]", "bond_dissociation_enthalpy_kj_per_mol": 502.5}
{"bond": "C-H", "radicals_formed": "O=C(Oc1cccc2c[c][nH]c12)C1(NO)Cc2ncnnc2C1 + [H]", "bond_dissociation_enthalpy_kj_per_mol": 499.1}
{"bond": "N-H", "radicals_formed": "O=C(Oc1cccc2c1[N]C=C2)C1(NO)Cc2ncnnc2C1 + [H]", "bond_dissociation_enthalpy_kj_per_mol": 396.6}
{"bond": "N-H", "radicals_formed": "O=C(Oc1cccc2cc[nH]c12)C1([N]O)Cc2ncnnc2C1 + [H]", "bond_dissociation_enthalpy_kj_per_mol": 358.8}
{"bond": "O-H", "radicals_formed": "[O]NC1(C(=O)Oc2cccc3cc[nH]c23)Cc2ncnnc2C1 + [H]", "bond_dissociation_enthalpy_kj_per_mol": 325.5}
{"bond": "C-H", "radicals_formed": "O=C(Oc1cccc2cc[nH]c12)C1(NO)[CH]c2ncnnc2C1 + [H]", "bond_dissociation_enthalpy_kj_per_mol": 384.4}
{"bond": "C-H", "radicals_formed": "O=C(Oc1cccc2cc[nH]c12)C1(NO)Cc2n[c]nnc2C1 + [H]", "bond_dissociation_enthalpy_kj_per_mol": 461.3}
{"bond": "C-H", "radicals_formed": "O=C(Oc1cccc2cc[nH]c12)C1(NO)[CH]c2nncnc2C1 + [H]", "bond_dissociation_enthalpy_kj_per_mol": 382.8}

O=C(Oc1cccc2nccnc12)c1cnccn1

{"bond": "C-O", "radicals_formed": "O=[C]c1cnccn1 + [O]c1cccc2nccnc12", "bond_dissociation_enthalpy_kj_per_mol": 316.5}
{"bond": "C-O", "radicals_formed": "[O]C(=O)c1cnccn1 + [c]1cccc2nccnc12", "bond_dissociation_enthalpy_kj_per_mol": 428.4}
{"bond": "C-C", "radicals_formed": "O=[C]Oc1cccc2nccnc12 + [c]1cnccn1", "bond_dissociation_enthalpy_kj_per_mol": 413.6}
{"bond": "C-H", "radicals_formed": "O=C(Oc1[c]ccc2nccnc12)c1cnccn1 + [H]", "bond_dissociation_enthalpy_kj_per_mol": 482.3}
{"bond": "C-H", "radicals_formed": "O=C(Oc1c[c]cc2nccnc12)c1cnccn1 + [H]", "bond_dissociation_enthalpy_kj_per_mol": 474.1}
{"bond": "C-H", "radicals_formed": "O=C(Oc1cc[c]c2nccnc12)c1cnccn1 + [H]", "bond_dissociation_enthalpy_kj_per_mol": 482.5}
{"bond": "C-H", "radicals_formed": "O=C(Oc1cccc2n[c]cnc12)c1cnccn1 + [H]", "bond_dissociation_enthalpy_kj_per_mol": 445.8}
{"bond": "C-H", "radicals_formed": "O=C(Oc1cccc2nc[c]nc12)c1cnccn1 + [H]", "bond_dissociation_enthalpy_kj_per_mol": 447.1}
{"bond": "C-H", "radicals_formed": "O=C(Oc1cccc2nccnc12)c1[c]nccn1 + [H]", "bond_dissociation_enthalpy_kj_per_mol": 456.4}
{"bond": "C-H", "radicals_formed": "O=C(Oc1cccc2nccnc12)c1cn[c]cn1 + [H]", "bond_dissociation_enthalpy_kj_per_mol": 450.7}
{"bond": "C-H", "radicals_formed": "O=C(Oc1cccc2nccnc12)c1cnc[c]n1 + [H]", "bond_dissociation_enthalpy_kj_per_mol": 450.4}

O=C(Oc1ccccc1)C1CC2CCCNC2C1

{"bond": "C-O", "radicals_formed": "O=[C]C1CC2CCCNC2C1 + [O]c1ccccc1", "bond_dissociation_enthalpy_kj_per_mol": 315.4}
{"bond": "C-O", "radicals_formed": "[O]C(=O)C1CC2CCCNC2C1 + [c]1ccccc1", "bond_dissociation_enthalpy_kj_per_mol": 410.5}
{"bond": "C-H", "radicals_formed": "O=C(Oc1[c]cccc1)C1CC2CCCNC2C1 + [H]", "bond_dissociation_enthalpy_kj_per_mol": 471.8}
{"bond": "C-H", "radicals_formed": "O=C(Oc1c[c]ccc1)C1CC2CCCNC2C1 + [H]", "bond_dissociation_enthalpy_kj_per_mol": 472.2}
{"bond": "C-H", "radicals_formed": "O=C(Oc1cc[c]cc1)C1CC2CCCNC2C1 + [H]", "bond_dissociation_enthalpy_kj_per_mol": 474.1}
{"bond": "C-H", "radicals_formed": "O=C(Oc1ccccc1)[C]1CC2CCCNC2C1 + [H]", "bond_dissociation_enthalpy_kj_per_mol": 374.3}
{"bond": "C-H", "radicals_formed": "O=C(Oc1ccccc1)C1[CH]C2CCCNC2C1 + [H]", "bond_dissociation_enthalpy_kj_per_mol": 411.2}
{"bond": "C-H", "radicals_formed": "O=C(Oc1ccccc1)C1C[C]2CCCNC2C1 + [H]", "bond_dissociation_enthalpy_kj_per_mol": 403.5}
{"bond": "C-H", "radicals_formed": "O=C(Oc1ccccc1)C1CC2[CH]CCNC2C1 + [H]", "bond_dissociation_enthalpy_kj_per_mol": 409.9}
{"bond": "C-H", "radicals_formed": "O=C(Oc1ccccc1)C1CC2C[CH]CNC2C1 + [H]", "bond_dissociation_enthalpy_kj_per_mol": 415.0}
{"bond": "C-H", "radicals_formed": "O=C(Oc1ccccc1)C1CC2CC[CH]NC2C1 + [H]", "bond_dissociation_enthalpy_kj_per_mol": 389.8}
{"bond": "N-H", "radicals_formed": "O=C(Oc1ccccc1)C1CC2CCC[N]C2C1 + [H]", "bond_dissociation_enthalpy_kj_per_mol": 399.0}
{"bond": "C-H", "radicals_formed": "O=C(Oc1ccccc1)C1C[C]2NCCCC2C1 + [H]", "bond_dissociation_enthalpy_kj_per_mol": 379.2}
{"bond": "C-H", "radicals_formed": "O=C(Oc1ccccc1)C1[CH]C2NCCCC2C1 + [H]", "bond_dissociation_enthalpy_kj_per_mol": 414.5}